# Reaction energies, computed (gas phase, 298.15 K, ±0.8 kcal/mol)

reaction	type	reaction enthalpy (kcal/mol)	ΔG (kcal/mol)
COC(=O)c1cc([N+](=O)[O-])n[nH]1 + 3 hydrogen, [H][H] ⇌ COC(=O)c1cc(N)n[nH]1 + 2 water, O	reduction of the nitro group with hydrogen	-115.0	-111.8
COC(=O)c1cc([N+](=O)[O-])n[nH]1 + chlorine, ClCl ⇌ COC(=O)c1[nH]nc([N+](=O)[O-])c1Cl + hydrogen chloride, Cl	chlorination of the aromatic ring	-20.5	-19.9
COC(=O)c1cc([N+](=O)[O-])n[nH]1 + methane, C ⇌ methyl formate, COC=O + Cc1cc([N+](=O)[O-])n[nH]1	exchange of groups with methane	7.5	4.6
COC(=O)c1cc([N+](=O)[O-])n[nH]1 + nitric acid, O[N+](=O)[O-] ⇌ COC(=O)c1[nH]nc([N+](=O)[O-])c1[N+](=O)[O-] + water, O	nitration of the aromatic ring with nitric acid	-15.1	-13.9
CCOc1ncncc1NC(=O)c1cccc(S(C)(=O)=O)c1 + nitric acid, O[N+](=O)[O-] ⇌ CCOc1ncncc1NC(=O)c1cc([N+](=O)[O-])cc(S(C)(=O)=O)c1 + water, O	nitration of the aromatic ring with nitric acid	-26.4	-24.5
CCOc1ncncc1NC(=O)c1cccc(S(C)(=O)=O)c1 + water, O ⇌ CCOc1ncncc1N + CS(=O)(=O)c1cccc(C(=O)O)c1	hydrolysis of the C(=O)-N bond	2.4	-0.1
CCOc1ncncc1NC(=O)c1cccc(S(C)(=O)=O)c1 + chlorine, ClCl ⇌ CCOc1nc(Cl)ncc1NC(=O)c1cccc(S(C)(=O)=O)c1 + hydrogen chloride, Cl	chlorination of the aromatic ring	-29.7	-28.7
CCOc1ncncc1NC(=O)c1cccc(S(C)(=O)=O)c1 + chlorine, ClCl ⇌ CCOc1ncncc1NC(=O)c1cccc(S(C)(=O)=O)c1Cl + hydrogen chloride, Cl	chlorination of the aromatic ring	-22.0	-20.6
COC(=O)N1CC1C(F)F + methane, C ⇌ COC(=O)N1CC1C + FCF	exchange of groups with methane	5.1	3.5
COC(=O)N1CC1C(F)F + chlorine, ClCl ⇌ COC(=O)N1CC1(Cl)C(F)F + hydrogen chloride, Cl	chlorination of a saturated carbon	-26.4	-25.6
COC(=O)N1CC1C(F)F + chlorine, ClCl ⇌ O=C(OCCl)N1CC1C(F)F + hydrogen chloride, Cl	chlorination of a saturated carbon	-27.8	-26.8
COC(=O)N1CC1C(F)F + water, O ⇌ methanol, CO + O=C(O)N1CC1C(F)F	hydrolysis of the C(=O)-O bond	5.0	3.8
N#Cc1cccc(CCC(F)(F)F)c1 + chlorine, ClCl ⇌ N#Cc1cccc(C(Cl)CC(F)(F)F)c1 + hydrogen chloride, Cl	chlorination of a saturated carbon	-26.5	-25.5
N#Cc1cccc(CCC(F)(F)F)c1 + methane, C ⇌ hydrogen cyanide, C#N + Cc1cccc(CCC(F)(F)F)c1	exchange of groups with methane	8.4	7.2
N#Cc1cccc(CCC(F)(F)F)c1 + nitric acid, O[N+](=O)[O-] ⇌ N#Cc1ccc([N+](=O)[O-])c(CCC(F)(F)F)c1 + water, O	nitration of the aromatic ring with nitric acid	-25.6	-23.8
N#Cc1cccc(CCC(F)(F)F)c1 + water, O ⇌ NC(=O)c1cccc(CCC(F)(F)F)c1	addition of water to the C≡N bond	-17.9	-6.4
C=C(C)C1CCC(c2ccncc2)C1=O + methane, C ⇌ propene, C=CC + CC1CCC(c2ccncc2)C1=O	exchange of groups with methane	5.0	2.4
C=C(C)C1CCC(c2ccncc2)C1=O + nitric acid, O[N+](=O)[O-] ⇌ C=C(C)C1CCC(c2ccnc([N+](=O)[O-])c2)C1=O + water, O	nitration of the aromatic ring with nitric acid	-29.2	-27.5
C=C(C)C1CCC(c2ccncc2)C1=O + methanol, CO ⇌ C=C(C)C1CCC(c2ccncc2)C1(O)OC	addition of methanol to the carbonyl group	-7.9	5.2
C=C(C)C1CCC(c2ccncc2)C1=O + hydrogen cyanide, C#N ⇌ C=C(C)C1CCC(c2ccncc2)C1(O)C#N	addition of hydrogen cyanide to the carbonyl group	-10.9	0.1
CSc1csc(NC(C)=O)n1 + nitric acid, O[N+](=O)[O-] ⇌ CSc1nc(NC(C)=O)sc1[N+](=O)[O-] + water, O	nitration of the aromatic ring with nitric acid	-27.7	-25.7
CSc1csc(NC(C)=O)n1 + hydrogen peroxide, OO ⇌ CC(=O)Nc1nc(S(C)=O)cs1 + water, O	oxidation of the sulfur atom with hydrogen peroxide	-50.5	-48.8
CSc1csc(NC(C)=O)n1 + chlorine, ClCl ⇌ CSc1csc(NC(=O)CCl)n1 + hydrogen chloride, Cl	chlorination of a saturated carbon	-26.1	-24.6
CSc1csc(NC(C)=O)n1 + chlorine, ClCl ⇌ CSc1nc(NC(C)=O)sc1Cl + hydrogen chloride, Cl	chlorination of the aromatic ring	-24.8	-24.3